Bond dissociation enthalpy by substituent (calculated, gas phase, 298.15 K, machine-learned potential, ±2 kJ/mol)

| substituent | molecule | product | bond dissociation enthalpy (kJ/mol) |
| --- | --- | --- | --- |
| isopropyl | C=CCNC(=O)C(N)C(C)C | C=C[CH]NC(=O)C(N)C(C)C + [H] | 327 |
| mercapto | C=CCNC(=O)C(N)S | C=C[CH]NC(=O)C(N)S + [H] | 331 |
| hydroxymethyl | C=CCNC(=O)C(N)CO | C=C[CH]NC(=O)C(N)CO + [H] | 331 |
| carbamoyl | C=CCNC(=O)C(N)C(N)=O | C=C[CH]NC(=O)C(N)C(N)=O + [H] | 332 |
| cyclopropyl | C=CCNC(=O)C(N)C1CC1 | C=C[CH]NC(=O)C(N)C1CC1 + [H] | 333 |